Conformers of O=CN(CCCl)Cc1ccco1 (calculated, gas phase, atoms numbered as in the SMILES, hydrogens last, ±0.1 kcal/mol)

{"conformer": "1", "shape": "O1-C2-N3-C4 -3°; C2-N3-C4-C5 79°; N3-C4-C5-Cl6 64°; C2-N3-C7-C8 110°; N3-C7-C8-C9 115°", "delta_e_kcal_per_mol": 0.00}
{"conformer": "2", "shape": "O1-C2-N3-C4 -2°; C2-N3-C4-C5 76°; N3-C4-C5-Cl6 63°; C2-N3-C7-C8 99°; N3-C7-C8-C9 -106°", "delta_e_kcal_per_mol": 1.09}
{"conformer": "3", "shape": "O1-C2-N3-C4 -171°; C2-N3-C4-C5 92°; N3-C4-C5-Cl6 -64°; C2-N3-C7-C8 -94°; N3-C7-C8-C9 73°", "delta_e_kcal_per_mol": 1.10}
{"conformer": "4", "shape": "O1-C2-N3-C4 177°; C2-N3-C4-C5 111°; N3-C4-C5-Cl6 -63°; C2-N3-C7-C8 101°; N3-C7-C8-C9 -97°", "delta_e_kcal_per_mol": 1.39}
{"conformer": "5", "shape": "O1-C2-N3-C4 173°; C2-N3-C4-C5 112°; N3-C4-C5-Cl6 178°; C2-N3-C7-C8 92°; N3-C7-C8-C9 -93°", "delta_e_kcal_per_mol": 1.79}